Calculated proton affinity by substituent (isolated molecules, 298.15 K, from a machine-learned potential, ±0.02 eV)

substituent,molecule,product,proton affinity (eV)
2-hydroxyethyl,Nc1nccc(CCO)n1,Nc1nccc(CCO)[nH+]1,9.919
hydroxymethyl,Nc1nccc(CO)n1,Nc1nccc(CO)[nH+]1,9.717
dihydroxyboryl,Nc1nccc(B(O)O)n1,Nc1nccc(B(O)O)[nH+]1,9.737
vinyl,C=Cc1ccnc(N)n1,C=Cc1ccnc(N)[nH+]1,9.620
tert-butyl,CC(C)(C)c1ccnc(N)n1,CC(C)(C)c1ccnc(N)[nH+]1,9.770